**Bonds broken and formed (computed, gas phase, 298.15 K, bond dissociation enthalpies in kcal/mol, machine-learned potential, ±0.4 kcal/mol)**

CC(C)C(C)Br + [H][H] → CCBr + CCC: ΔH -5.7 kcal/mol
  broken: C-C in CC(C)C(C)Br 87.2, H-H in [H][H] 104.1
  formed: C-H in CCBr 98.6, C-H in CCC 98.4